Computed proton affinities (gas phase, 298.15 K, ±0.5 kcal/mol)

**O=C(C=CCF)C[N+](=O)[O-]**

| ion formed | atom | proton affinity (kcal/mol) |
| --- | --- | --- |
| O=[N+]([O-])CC(=[OH+])C=CCF | O | 196.5 |

**O=C(C=CCO)CC1CC1**

| ion formed | atom | proton affinity (kcal/mol) |
| --- | --- | --- |
| OCC=CC(=[OH+])CC1CC1 | O | 214.8 |

**O=C(C=CCO)CCc1ccccc1**

| ion formed | atom | proton affinity (kcal/mol) |
| --- | --- | --- |
| OCC=CC(=[OH+])CCc1ccccc1 | O | 214.3 |

**O=C(C=CCS)CCO**

| ion formed | atom | proton affinity (kcal/mol) |
| --- | --- | --- |
| OCCC(=[OH+])C=CCS | O | 212.4 |
| O=C(C=CC[SH2+])CCO | S | 186.6 |

**O=C(C=CCS)CCl**

| ion formed | atom | proton affinity (kcal/mol) |
| --- | --- | --- |
| [OH+]=C(C=CCS)CCl | O | 202.5 |
| O=C(C=CC[SH2+])CCl | S | 184.6 |

**O=C(C=CCS)CO**

| ion formed | atom | proton affinity (kcal/mol) |
| --- | --- | --- |
| OCC(=[OH+])C=CCS | O | 205.4 |
| O=C(C=CC[SH2+])CO | S | 186.4 |

**O=C(C=CCS)C[N+](=O)[O-]**

| ion formed | atom | proton affinity (kcal/mol) |
| --- | --- | --- |
| O=[N+]([O-])CC(=[OH+])C=CCS | O | 198.7 |
| O=C(C=CC[SH2+])C[N+](=O)[O-] | S | 186.9 |

**O=C(C=CCS)Cc1ccccc1**

| ion formed | atom | proton affinity (kcal/mol) |
| --- | --- | --- |
| [OH+]=C(C=CCS)Cc1ccccc1 | O | 210.9 |
| O=C(C=CC[SH2+])Cc1ccccc1 | S | 188.3 |

**O=C(C=CC[N+](=O)[O-])CBr**

| ion formed | atom | proton affinity (kcal/mol) |
| --- | --- | --- |
| O=[N+]([O-])CC=CC(=[OH+])CBr | O | 197.7 |

**O=C(C=CC[N+](=O)[O-])CCO**

| ion formed | atom | proton affinity (kcal/mol) |
| --- | --- | --- |
| O=[N+]([O-])CC=CC(=[OH+])CCO | O | 205.8 |

**O=C(C=CC[N+](=O)[O-])CCc1ccccc1**

| ion formed | atom | proton affinity (kcal/mol) |
| --- | --- | --- |
| O=[N+]([O-])CC=CC(=[OH+])CCc1ccccc1 | O | 204.2 |

**O=C(C=CC[N+](=O)[O-])CF**

| ion formed | atom | proton affinity (kcal/mol) |
| --- | --- | --- |
| O=[N+]([O-])CC=CC(=[OH+])CF | O | 191.8 |